Calculated conformers (isolated molecules, atoms numbered as in the SMILES, hydrogens last, from a machine-learned potential, ±0.4 kJ/mol):

**S[C@@H]1CO[C@@H](Br)C1**

{"conformer": "1", "shape": "H8-S1-C2-C3 59°", "energy_above_the_lowest_kj_per_mol": 0.00}
{"conformer": "2", "shape": "H8-S1-C2-C3 -74°", "energy_above_the_lowest_kj_per_mol": 0.89}
{"conformer": "3", "shape": "H8-S1-C2-C3 -169°", "energy_above_the_lowest_kj_per_mol": 1.22}
{"conformer": "4", "shape": "H8-S1-C2-C3 56°", "energy_above_the_lowest_kj_per_mol": 3.24}

**S[C@@H]1CO[C@H](Br)C1**

{"conformer": "1", "shape": "H8-S1-C2-C3 62°", "energy_above_the_lowest_kj_per_mol": 0.00}
{"conformer": "2", "shape": "H8-S1-C2-C3 -71°", "energy_above_the_lowest_kj_per_mol": 5.53}
{"conformer": "3", "shape": "H8-S1-C2-C3 -71°", "energy_above_the_lowest_kj_per_mol": 5.67}
{"conformer": "4", "shape": "H8-S1-C2-C3 -162°", "energy_above_the_lowest_kj_per_mol": 7.04}

**NC(=O)c1nc(C(=O)Nc2cc(Cl)c3ccoc3c2)n[nH]1**

{"conformer": "1", "shape": "H22-N1-C2-O3 -179°; N1-C2-C4-N5 -1°; N5-C6-C7-O8 0°; C6-C7-N9-C10 -180°; C7-N9-C10-C11 180°", "energy_above_the_lowest_kj_per_mol": 0.00}
{"conformer": "2", "shape": "H22-N1-C2-O3 180°; N1-C2-C4-N5 0°; N5-C6-C7-O8 180°; C6-C7-N9-C10 180°; C7-N9-C10-C11 -180°; hydrogen bond N9-H···N5 2.22 Å", "energy_above_the_lowest_kj_per_mol": 1.36}
{"conformer": "3", "shape": "H22-N1-C2-O3 179°; N1-C2-C4-N5 0°; N5-C6-C7-O8 0°; C6-C7-N9-C10 180°; C7-N9-C10-C11 0°", "energy_above_the_lowest_kj_per_mol": 3.08}
{"conformer": "4", "shape": "H22-N1-C2-O3 -180°; N1-C2-C4-N5 0°; N5-C6-C7-O8 -180°; C6-C7-N9-C10 180°; C7-N9-C10-C11 0°; hydrogen bond N9-H···N5 2.21 Å", "energy_above_the_lowest_kj_per_mol": 4.75}

**CS(=O)(=O)c1c(C(N)=O)ncnc1C(=O)NO**

{"conformer": "1", "shape": "C1-S2-C5-C6 -98°; C5-C6-C7-N8 -145°; C6-C7-N8-H21 -173°; N12-C13-C14-O15 140°; C13-C14-N16-O17 169°; hydrogen bond O17-H···O15 2.01 Å", "energy_above_the_lowest_kj_per_mol": 0.00}
{"conformer": "2", "shape": "C1-S2-C5-C6 -97°; C5-C6-C7-N8 -144°; C6-C7-N8-H21 -11°; N12-C13-C14-O15 136°; C13-C14-N16-O17 164°", "energy_above_the_lowest_kj_per_mol": 7.13}
{"conformer": "3", "shape": "C1-S2-C5-C6 93°; C5-C6-C7-N8 144°; C6-C7-N8-H21 172°; N12-C13-C14-O15 -114°; C13-C14-N16-O17 25°", "energy_above_the_lowest_kj_per_mol": 8.81}

**CSCC(=O)Cc1ccco1**

{"conformer": "1", "shape": "C1-S2-C3-C4 68°; S2-C3-C4-O5 -103°; C3-C4-C6-C7 41°; C4-C6-C7-C8 -112°", "energy_above_the_lowest_kj_per_mol": 0.00}
{"conformer": "2", "shape": "C1-S2-C3-C4 69°; S2-C3-C4-O5 -96°; C3-C4-C6-C7 72°; C4-C6-C7-C8 91°", "energy_above_the_lowest_kj_per_mol": 1.78}
{"conformer": "3", "shape": "C1-S2-C3-C4 -67°; S2-C3-C4-O5 97°; C3-C4-C6-C7 167°; C4-C6-C7-C8 9°", "energy_above_the_lowest_kj_per_mol": 6.19}
{"conformer": "4", "shape": "C1-S2-C3-C4 -64°; S2-C3-C4-O5 115°; C3-C4-C6-C7 108°; C4-C6-C7-C8 44°", "energy_above_the_lowest_kj_per_mol": 6.56}